**Geometry and vibrations of CC(=O)O[C@@H]1CC[C@H](S(C)(=O)=O)C1, C8H14O4S, calculated (isolated molecules, Å, at the energy minimum)**

Vibrational wavenumbers, cm⁻¹: 48, 52, 82, 114, 124, 153, 183, 192, 217, 240, 279, 322, 338, 380, 407, 440, 502, 526, 584, 605, 648, 697, 760, 781, 843, 885, 919, 930, 944, 965, 979, 988, 1004, 1030, 1060, 1074, 1076, 1114, 1159, 1182, 1214, 1248, 1268, 1284, 1294, 1318, 1339, 1350, 1358, 1365, 1370, 1389, 1415, 1463, 1464, 1480, 1484, 1487, 1489, 1503, 1794, 3055, 3062, 3064, 3070, 3079, 3084, 3112, 3127, 3142, 3142, 3143, 3167, 3175, 3181
Zero-point energy: 139.8 kcal/mol
Entropy at 298.15 K (vibrations below 60 cm^-1 counted as 60): 482.6 J/(mol K)
Rotational constants (GHz): 1.077, 0.569, 0.475

27
C8H14O4S
H 2.1927 -1.2998 -0.8996
H -1.2687 0.9924 -2.7370
S -1.3061 0.9473 1.2835
H -0.9364 -2.2470 1.8412
C 1.2010 -0.0060 0.5630
H -0.8589 -0.3761 -3.7669
H 2.1086 -0.0821 1.1614
H -0.3762 2.1700 3.0736
C 0.6415 0.2027 -2.3640
O -2.4178 0.5344 2.0911
H -0.1070 1.2163 -4.0706
O 1.7033 0.7688 -2.2921
C -0.0332 -0.2891 1.4434
H 0.3004 2.6732 1.4859
O 0.2925 -0.8149 -1.5534
C -0.5931 2.3818 2.0304
C 1.2040 -1.1175 -0.4851
H -1.4245 -1.5190 0.3148
C -0.4674 0.5305 -3.3125
H 1.3186 -2.7004 0.9430
H -1.3504 3.1586 1.9533
O -1.5092 1.2355 -0.1094
H 1.1939 0.9753 0.0970
H 0.2790 -3.0858 -0.4365
C -0.5869 -1.6606 0.9968
C 0.5848 -2.2947 0.2442
H 0.2156 -0.2939 2.5045